Deprotonation enthalpies (calculated, gas phase, 298.15 K, ±0.02 eV):

Oc1ccncc1O:

{"ion_formed": "[O-]c1ccncc1O", "atom": "O", "deprotonation_enthalpy_ev": 14.361}
{"ion_formed": "[O-]c1cnccc1O", "atom": "O", "deprotonation_enthalpy_ev": 14.492}

Oc1cnccc1Cl:

{"ion_formed": "[O-]c1cnccc1Cl", "atom": "O", "deprotonation_enthalpy_ev": 14.644}

Oc1cnccc1F:

{"ion_formed": "[O-]c1cnccc1F", "atom": "O", "deprotonation_enthalpy_ev": 14.737}

Sc1ccncc1Br:

{"ion_formed": "[S-]c1ccncc1Br", "atom": "S", "deprotonation_enthalpy_ev": 14.192}